## Computed enthalpies of isomers (gas phase, 298.15 K)

### C6H11O2P (±1.7 kJ/mol)

{"isomer": "CP(C)[C@H]1CCOC1=O", "delta_h_relative_to_the_lowest_isomer_listed_kj_per_mol": 0.0}
{"isomer": "C/C(=C\\P(C)C)C(=O)O", "delta_h_relative_to_the_lowest_isomer_listed_kj_per_mol": 12.6}
{"isomer": "CP(C)[C@H](O)/C=C/C=O", "delta_h_relative_to_the_lowest_isomer_listed_kj_per_mol": 122.9}

### C7H12N2O2 (±2 kJ/mol)

{"isomer": "NC(=O)[C@H]1CCC[C@@H](C=O)N1", "delta_h_relative_to_the_lowest_isomer_listed_kj_per_mol": 0.0}
{"isomer": "COc1nc(N(C)C)c(C)o1", "delta_h_relative_to_the_lowest_isomer_listed_kj_per_mol": 132.3}
{"isomer": "N#C[C@](N)(CCCO)[C@H]1CO1", "delta_h_relative_to_the_lowest_isomer_listed_kj_per_mol": 196.5}
{"isomer": "C#CCNC(=O)OCN(C)C", "delta_h_relative_to_the_lowest_isomer_listed_kj_per_mol": 202.6}
{"isomer": "C=CCC(=O)O/N=C/N(C)C", "delta_h_relative_to_the_lowest_isomer_listed_kj_per_mol": 259.2}
{"isomer": "CN(/C=C/[N+](=O)[O-])CC1CC1", "delta_h_relative_to_the_lowest_isomer_listed_kj_per_mol": 443.6}

### C10H15N (±0.9 kJ/mol)

{"isomer": "CC(C)/C=C(/CC#N)C1CC1", "delta_h_relative_to_the_lowest_isomer_listed_kj_per_mol": 0.0}
{"isomer": "CC(C)/C=C(\\CC#N)C1CC1", "delta_h_relative_to_the_lowest_isomer_listed_kj_per_mol": 0.6}

### C7H12O3 (±1.9 kJ/mol)

{"isomer": "COC(=O)C[C@H](C)C(C)=O", "delta_h_relative_to_the_lowest_isomer_listed_kj_per_mol": 0.0}
{"isomer": "COC(=O)C/C=C\\CCO", "delta_h_relative_to_the_lowest_isomer_listed_kj_per_mol": 82.4}
{"isomer": "COOC(=O)CC1CCC1", "delta_h_relative_to_the_lowest_isomer_listed_kj_per_mol": 349.8}

### C15H25NO2S (±1.2 kJ/mol)

{"isomer": "C1CC[C@H](NC[C@]23OCC[C@H]2S3)[C@@H]2OCCC[C@H]2C1", "delta_h_relative_to_the_lowest_isomer_listed_kj_per_mol": 0.0}
{"isomer": "C1CC[C@H](NC[C@]23OCC[C@H]2S3)[C@H]2OCCC[C@H]2C1", "delta_h_relative_to_the_lowest_isomer_listed_kj_per_mol": 0.2}
{"isomer": "C1CC[C@H](NC[C@]23OCC[C@H]2S3)[C@@H]2OCCC[C@@H]2C1", "delta_h_relative_to_the_lowest_isomer_listed_kj_per_mol": 11.5}
{"isomer": "C1CC[C@H](NC[C@]23OCC[C@H]2S3)[C@H]2OCCC[C@@H]2C1", "delta_h_relative_to_the_lowest_isomer_listed_kj_per_mol": 13.0}

### C9H13NO2 (±0.9 kJ/mol)

{"isomer": "N[C@H](O)[C@@H](O)Cc1ccccc1", "delta_h_relative_to_the_lowest_isomer_listed_kj_per_mol": 0.0}
{"isomer": "N[C@H](O)[C@H](O)Cc1ccccc1", "delta_h_relative_to_the_lowest_isomer_listed_kj_per_mol": 2.4}